**Bonds broken and formed, computed (gas phase, 298.15 K, bond dissociation enthalpies in kJ/mol, ±2 kJ/mol)**

NC(=O)C1CCCC(C2CC2)N1 + methane, C → CC1CCCC(C2CC2)N1 + formamide, NC=O: ΔH 38.0 kJ/mol
  broken: C-C in NC(=O)C1CCCC(C2CC2)N1 342.9, C-H in methane, C 438.0
  formed: C-C in CC1CCCC(C2CC2)N1 350.3, C-H in formamide, NC=O 392.6

C#CN1CC(C)CC1=O + methane, C → C#CN1CC(CC)CC1=O + hydrogen, [H][H]: ΔH 52.5 kJ/mol
  broken: C-H in C#CN1CC(C)CC1=O 426.4, C-H in methane, C 438.0
  formed: C-C in C#CN1CC(CC)CC1=O 376.5, H-H in hydrogen, [H][H] 435.4